## Geometry, calculated (gas phase, Å, at the energy minimum)

### CO[C@H]1C[C@]1(NC(C)=O)C(=O)c1cc(C)cs1, C12H15NO3S

Rotational constants (GHz): 0.701, 0.281, 0.237

32
CO[C@H]1C[C@]1(NC(C)=O)C(=O)c1cc(C)cs1
C -4.251 1.268 -1.307
O -2.847 1.082 -1.254
C -2.430 0.723 0.019
C -2.550 -0.690 0.468
C -1.190 -0.143 0.066
N -0.665 -0.530 -1.195
C -0.300 -1.830 -1.435
C 0.121 -2.115 -2.853
O -0.266 -2.661 -0.550
C -0.258 0.170 1.194
O -0.724 0.365 2.303
C 1.197 0.301 0.983
C 2.063 0.554 2.020
C 3.414 0.696 1.617
C 4.548 0.969 2.556
C 3.536 0.554 0.258
S 2.049 0.239 -0.515
H -4.564 2.063 -0.627
H -4.496 1.548 -2.327
H -4.773 0.346 -1.042
H -2.490 1.502 0.771
H -2.692 -0.879 1.520
H -2.962 -1.401 -0.233
H -0.872 0.068 -1.977
H -0.416 -1.502 -3.575
H 1.186 -1.901 -2.945
H -0.040 -3.167 -3.064
H 1.711 0.634 3.038
H 4.650 0.166 3.286
H 5.488 1.060 2.017
H 4.381 1.895 3.107
H 4.442 0.616 -0.324

### CO[C@H]1C[C@]1(NS(=O)(=O)c1[nH]c(C(F)(F)F)nc1F)[N+](=O)[O-], C8H8F4N4O5S

Rotational constants (GHz): 0.448, 0.185, 0.145

30
CO[C@H]1C[C@]1(NS(=O)(=O)c1[nH]c(C(F)(F)F)nc1F)[N+](=O)[O-]
C -1.315 -2.043 0.590
O -0.027 -1.448 0.812
C 0.061 -0.838 2.051
C 1.379 -0.343 2.514
C 0.305 0.658 2.139
N 0.497 1.440 0.992
S -0.781 1.852 0.021
O -1.886 1.089 0.496
O -0.828 3.260 -0.134
C -0.257 1.213 -1.502
N 0.203 -0.074 -1.646
C 0.462 -0.241 -2.953
C 1.007 -1.525 -3.496
F 2.233 -1.375 -3.986
F 1.067 -2.431 -2.509
F 0.239 -2.017 -4.460
N 0.202 0.831 -3.677
C -0.241 1.728 -2.780
F -0.602 2.928 -3.153
N -0.358 1.341 3.289
O -0.547 0.663 4.288
O -0.646 2.513 3.153
H -1.495 -2.816 1.335
H -2.095 -1.286 0.624
H -1.275 -2.496 -0.396
H -0.610 -1.222 2.807
H 2.198 -0.392 1.812
H 1.610 -0.446 3.562
H 1.159 2.199 1.079
H 0.342 -0.721 -0.872

### CO[C@H]1C[C@@H]1B(O)O, C4H9BO3

Rotational constants (GHz): 4.930, 1.000, 0.946

17
CO[C@H]1C[C@@H]1B(O)O
C -1.783 -2.192 0.156
O -1.540 -0.827 0.434
C -0.218 -0.485 0.167
C 0.151 -0.118 -1.223
C 0.022 0.965 -0.147
B 1.305 1.642 0.396
O 2.465 0.922 0.401
O 1.350 2.921 0.882
H -1.145 -2.837 0.766
H -2.824 -2.386 0.396
H -1.602 -2.416 -0.899
H 0.516 -1.001 0.778
H -0.640 -0.155 -1.957
H 1.145 -0.348 -1.575
H -0.897 1.533 -0.204
H 3.194 1.425 0.770
H 0.500 3.358 0.861